Conformers of O=C(Oc1ncon1)[C@]12NCC[C@]13CCNC[C@@H]3CNCS2 (calculated, gas phase, atoms numbered as in the SMILES, hydrogens last, machine-learned potential, ±0.004 eV):

{"conformer": "1", "shape": "O1-C2-O3-C4 9°; C2-O3-C4-N5 73°; O1-C2-C9-N10 18°; C12 on C13 axial; C9 on C13 equatorial; C19 on C18 axial", "relative_energy_ev": 0.000}
{"conformer": "2", "shape": "O1-C2-O3-C4 -2°; C2-O3-C4-N5 -77°; O1-C2-C9-N10 17°; C12 on C13 axial; C9 on C13 equatorial; C19 on C18 axial", "relative_energy_ev": 0.005}
{"conformer": "3", "shape": "O1-C2-O3-C4 8°; C2-O3-C4-N5 75°; O1-C2-C9-N10 18°; C12 on C13 axial; C9 on C13 equatorial; C19 on C18 axial", "relative_energy_ev": 0.033}
{"conformer": "4", "shape": "O1-C2-O3-C4 1°; C2-O3-C4-N5 79°; O1-C2-C9-N10 -162°; C12 on C13 axial; C9 on C13 equatorial; C19 on C18 axial", "relative_energy_ev": 0.059}